Interaction energies, calculated (gas phase, molecules kept rigid in the shapes that they have in contact, zero with the same shapes far apart, ±0.004 eV)

CS (methanethiol) and [SiH4], S···Si

| distance (Å) | energy (eV) |
| --- | --- |
| 3.23 | -0.043 |
| 3.43 | -0.083 |
| 3.63 | -0.092 |
| 3.83 | -0.087 |
| 4.03 | -0.075 |
| 4.33 | -0.057 |
| 4.63 | -0.041 |
| 5.13 | -0.023 |
| 5.63 | -0.012 |
| 6.63 | -0.005 |
| 7.63 | -0.002 |
| 9.63 | 0.000 |

C1CCOC1 (tetrahydrofuran) and Clc1ccccc1 (chlorobenzene), C···Cl

| distance (Å) | energy (eV) |
| --- | --- |
| 3.47 | -0.102 |
| 3.67 | -0.188 |
| 3.87 | -0.208 |
| 4.07 | -0.196 |
| 4.27 | -0.173 |
| 4.57 | -0.134 |
| 4.87 | -0.101 |
| 5.37 | -0.062 |
| 5.87 | -0.038 |
| 6.87 | -0.016 |
| 7.87 | -0.008 |
| 9.87 | -0.003 |

O=CCC(=O)O and c1ccccc1 (benzene), H···C

| distance (Å) | energy (eV) |
| --- | --- |
| 1.99 | -0.139 |
| 2.19 | -0.219 |
| 2.39 | -0.238 |
| 2.59 | -0.227 |
| 2.79 | -0.203 |
| 3.09 | -0.163 |
| 3.39 | -0.128 |
| 3.89 | -0.083 |
| 4.39 | -0.054 |
| 5.39 | -0.024 |
| 6.39 | -0.012 |
| 8.39 | -0.003 |